## Calculated proton affinity by substituent (gas phase, 298.15 K, ±2 kJ/mol)

| substituent | molecule | product | proton affinity (kJ/mol) |
| --- | --- | --- | --- |
| nitro | Cc1cccc(NC[N+](=O)[O-])c1 | Cc1cccc([NH2+]C[N+](=O)[O-])c1 | 850 |
| fluoro | Cc1cccc(NCF)c1 | Cc1cccc([NH2+]CF)c1 | 872 |
| mercapto | Cc1cccc(NCS)c1 | Cc1cccc([NH2+]CS)c1 | 906 |
| carboxy | Cc1cccc(NCC(=O)O)c1 | Cc1cccc([NH2+]CC(=O)O)c1 | 912 |
| methoxy | COCNc1cccc(C)c1 | COC[NH2+]c1cccc(C)c1 | 916 |
| acetyl | CC(=O)CNc1cccc(C)c1 | CC(=O)C[NH2+]c1cccc(C)c1 | 927 |
| ethyl | CCCNc1cccc(C)c1 | CCC[NH2+]c1cccc(C)c1 | 936 |
| amino | Cc1cccc(NCN)c1 | Cc1cccc([NH2+]CN)c1 | 937 |
| cyclopropyl | Cc1cccc(NCC2CC2)c1 | Cc1cccc([NH2+]CC2CC2)c1 | 940 |
| acetamido | CC(=O)NCNc1cccc(C)c1 | CC(=O)NC[NH2+]c1cccc(C)c1 | 943 |
| hydroxymethyl | Cc1cccc(NCCO)c1 | Cc1cccc([NH2+]CCO)c1 | 945 |
| aminomethyl | Cc1cccc(NCCN)c1 | Cc1cccc([NH2+]CCN)c1 | 958 |